Computed reaction enthalpies from bond strengths (isolated molecules, 298.15 K, bond dissociation enthalpies in kJ/mol, from a machine-learned potential, ±3 kJ/mol)

CC(=O)C1CCC(=O)C(S(C)(=O)=O)C1 + CCl → C + CS(=O)(=O)C1CC(C(=O)CCl)CCC1=O
Broken: H-C in CC(=O)C1CCC(=O)C(S(C)(=O)=O)C1 402.1, C-Cl in CCl 349.7
Formed: H-C in C 438.0, C-Cl in CS(=O)(=O)C1CC(C(=O)CCl)CCC1=O 315.6
ΔH = 751.8 - 753.6 = -1.8 kJ/mol